Computed bonds broken and formed (isolated molecules, 298.15 K, bond dissociation enthalpies in kJ/mol, ±2 kJ/mol)

C=Cc1cc(Cl)nc(Br)c1 + [H][H] -> Br + C=Cc1ccnc(Cl)c1
Broken: Br-C in C=Cc1cc(Cl)nc(Br)c1 325.8, H-H in [H][H] 435.4
Formed: Br-H in Br 364.7, C-H in C=Cc1ccnc(Cl)c1 454.0
ΔH = 761.2 - 818.7 = -57.5 kJ/mol